Reaction enthalpies from bond strengths, calculated (gas phase, 298.15 K, bond dissociation enthalpies in kJ/mol, ±2 kJ/mol)

CC(N)Cl + hydrogen fluoride, F → fluoromethane, CF + NCCl
Broken: C-C in CC(N)Cl 369, F-H in hydrogen fluoride, F 570
Formed: C-F in fluoromethane, CF 461, C-H in NCCl 402
ΔH = 939 - 863 = 76 kJ/mol

O=C(O)N1CCNCC1 + hydrogen fluoride, F → O=C(O)F + C1CNCCN1
Broken: C-N in O=C(O)N1CCNCC1 405, F-H in hydrogen fluoride, F 570
Formed: C-F in O=C(O)F 509, N-H in C1CNCCN1 395
ΔH = 975 - 904 = 71 kJ/mol

NCC=CCP(=O)(O)O + chloromethane, CCl → CCC=CCP(=O)(O)O + NCl
Broken: C-N in NCC=CCP(=O)(O)O 318, C-Cl in chloromethane, CCl 350
Formed: C-C in CCC=CCP(=O)(O)O 314, N-Cl in NCl 256
ΔH = 668 - 570 = 98 kJ/mol